## Conformers of Fc1ccc([C@H](Cl)Cc2ccco2)cc1 (computed, gas phase, atoms numbered as in the SMILES, hydrogens last, from a machine-learned potential, ±0.4 kJ/mol)

conformer	shape	ΔE (kJ/mol)
1	C4-C5-C6-Cl7 -135°; C5-C6-C8-C9 -59°; C6-C8-C9-C10 114°	0.00
2	C4-C5-C6-Cl7 51°; C5-C6-C8-C9 -59°; C6-C8-C9-C10 -88°	3.20
3	C4-C5-C6-Cl7 56°; C5-C6-C8-C9 -173°; C6-C8-C9-C10 -117°	3.87
4	C4-C5-C6-Cl7 -133°; C5-C6-C8-C9 55°; C6-C8-C9-C10 83°	4.83